## Calculated enthalpies of isomers of C12H15N (isolated molecules, 298.15 K, machine-learned potential, ±0.2 kcal/mol)

| isomer | ΔH relative to the lowest isomer listed (kcal/mol) |
| --- | --- |
| C(=N/CC1CCC1)/c1ccccc1 | 6.1 |
| C(=N\CC1CCC1)/c1ccccc1 | 0.0 |